# Geometry and vibrations (computed, gas phase, Å, at the energy minimum)

## N[C@H]1C[C@H]2C[C@@H](N)O[C@@H]2C[C@H]1C(=O)O, C9H16N2O3

Harmonic vibrations (cm^-1): 48, 66, 97, 134, 199, 227, 295, 302, 316, 341, 348, 370, 376, 438, 448, 472, 533, 549, 571, 590, 657, 680, 748, 810, 840, 851, 871, 892, 925, 957, 958, 976, 990, 1016, 1048, 1062, 1078, 1104, 1121, 1126, 1148, 1163, 1171, 1178, 1236, 1243, 1255, 1278, 1289, 1298, 1314, 1331, 1339, 1354, 1362, 1392, 1405, 1419, 1421, 1436, 1448, 1490, 1498, 1502, 1507, 1650, 1670, 1817, 2967, 2997, 3012, 3022, 3023, 3048, 3055, 3071, 3086, 3123, 3134, 3255, 3500, 3506, 3586, 3596
Zero-point energy: 164.4 kcal/mol
Entropy at 298.15 K (vibrations below 60 cm^-1 counted as 60): 456.9 J/(mol K)
Rotational constants (GHz): 1.234, 0.472, 0.409

30
C9H16N2O3
N -2.941 0.929 1.018
C -1.477 0.795 0.975
C -1.083 -0.662 0.728
C 0.431 -0.730 0.724
C 1.156 -2.018 0.375
C 2.539 -1.513 -0.083
N 2.996 -2.226 -1.237
O 2.397 -0.085 -0.286
C 1.008 0.187 -0.337
C 0.651 1.634 -0.104
C -0.881 1.739 -0.091
C -1.436 1.542 -1.514
O -0.765 1.735 -2.493
O -2.718 1.186 -1.611
H -3.209 1.803 1.454
H -3.348 0.183 1.567
H -1.031 1.093 1.930
H -1.510 -1.294 1.511
H -1.490 -1.002 -0.229
H 0.803 -0.369 1.690
H 1.239 -2.729 1.193
H 0.662 -2.520 -0.460
H 3.293 -1.622 0.695
H 2.345 -2.117 -2.004
H 3.890 -1.865 -1.542
H 0.608 -0.111 -1.318
H 1.056 2.270 -0.886
H 1.054 1.957 0.858
H -1.163 2.762 0.178
H -3.075 1.048 -0.700

## N[C@H]1C[C@H]2C[C@H]2[C@@H](OC(F)(F)F)C1, C8H12F3NO

Harmonic vibrations (cm^-1): 29, 60, 87, 128, 200, 206, 226, 272, 316, 364, 385, 419, 459, 469, 496, 565, 603, 630, 676, 693, 776, 829, 847, 865, 882, 906, 934, 952, 1008, 1025, 1048, 1064, 1065, 1098, 1121, 1138, 1142, 1175, 1176, 1210, 1244, 1252, 1270, 1287, 1308, 1328, 1333, 1381, 1403, 1406, 1417, 1432, 1440, 1497, 1501, 1515, 1658, 2946, 3037, 3050, 3065, 3082, 3100, 3144, 3173, 3185, 3236, 3497, 3583
Zero-point energy: 127.7 kcal/mol
Entropy at 298.15 K (vibrations below 60 cm^-1 counted as 60): 449.2 J/(mol K)
Rotational constants (GHz): 1.497, 0.472, 0.401

25
C8H12F3NO
N 1.522 0.158 -2.667
C 0.778 -0.356 -1.523
C 1.753 -0.951 -0.516
C 1.100 -1.283 0.815
C 1.010 -0.224 1.876
C -0.239 -0.672 1.177
C -0.919 0.234 0.193
O -1.491 1.386 0.877
C -2.780 1.287 1.191
F -3.062 0.194 1.918
F -3.131 2.350 1.893
F -3.574 1.225 0.109
C 0.006 0.781 -0.873
H 0.889 0.504 -3.376
H 2.067 -0.580 -3.094
H 0.058 -1.139 -1.803
H 2.202 -1.853 -0.936
H 2.561 -0.229 -0.378
H 1.245 -2.293 1.169
H 1.402 0.751 1.624
H 1.129 -0.510 2.910
H -0.910 -1.291 1.754
H -1.735 -0.306 -0.289
H 0.707 1.495 -0.438
H -0.589 1.321 -1.611